**Electron affinities of radicals, computed (isolated molecules, 298.15 K, from a machine-learned potential, ±2 kJ/mol)**

{"radical": "N#CN1CCN([NH])CC1", "anion": "N#CN1CCN([NH-])CC1", "electron_affinity_kj_per_mol": 70.2}